# Isomers, computed (isolated molecules, 298.15 K)

## C3H6FP (±0.15 kcal/mol)

| isomer | relative enthalpy (kcal/mol) |
| --- | --- |
| FC/C=C/P | 0.0 |
| FC/C=C\P | 0.7 |

## C7H12N6O2S (±0.7 kcal/mol)

| isomer | relative enthalpy (kcal/mol) |
| --- | --- |
| O=S(=O)(N[C@@H]1CCNCN1)c1nccnn1 | 0.0 |
| CS[C@@](C#CNN)(c1nnc[nH]1)[C@H](O)NO | 64.9 |